Bond strengths, computed (isolated molecules, 298.15 K, ±0.5 kcal/mol):

N#CCC(=O)CC(=O)O

bond: radicals formed; bond dissociation enthalpy (kcal/mol)
- C-C: [CH2]C#N + O=[C]CC(=O)O; 76.6
- C-C: N#CC[C]=O + [CH2]C(=O)O; 81.2
- C-C: [CH2]C(=O)CC#N + O=[C]O; 85.0
- C-H: N#C[CH]C(=O)CC(=O)O + [H]; 90.3
- C-H: N#CCC(=O)[CH]C(=O)O + [H]; 94.2
- C-O: N#CCC(=O)C[C]=O + [OH]; 109.8
- O-H: N#CCC(=O)CC([O])=O + [H]; 112.3
- C-C: [C]#N + [CH2]C(=O)CC(=O)O; 113.1

CC#CCCCBr

- C-Br: [CH2]CCC#CC + [Br]; 72.0
- C-C: [CH2]C#CC + [CH2]CBr; 76.7
- C-H: CC#C[CH]CCBr + [H]; 89.7
- C-H: [CH2]C#CCCCBr + [H]; 90.9
- C-C: [CH2]CC#CC + [CH2]Br; 91.4
- C-H: CC#CC[CH]CBr + [H]; 97.1
- C-H: CC#CCC[CH]Br + [H]; 99.4
- C-C: [C]#CC + [CH2]CCBr; 125.1
- C-C: [CH3] + [C]#CCCCBr; 125.3

CC(C)(C)c1nc([N+](=O)[O-])co1

- C-N: CC(C)(C)c1n[c]co1 + O=[N+][O-]; 74.8
- C-C: [CH3] + C[C](C)c1nc([N+](=O)[O-])co1; 75.0
- C-H: [CH2]C(C)(C)c1nc([N+](=O)[O-])co1 + [H]; 103.0
- C-C: C[C](C)C + O=[N+]([O-])c1co[c]n1; 113.0
- C-H: CC(C)(C)c1nc([N+](=O)[O-])[c]o1 + [H]; 123.3